Bond strengths, calculated (gas phase, 298.15 K, some bonds left out, ±0.5 kcal/mol):

**CC(=O)Oc1ccc(C=O)nc1**

| bond | radicals formed | bond dissociation enthalpy (kcal/mol) |
| --- | --- | --- |
| C-O | acetyl radical (C[C]=O) + [O]c1ccc(C=O)nc1 | 76.8 |
| C-H | CC(=O)Oc1ccc([C]=O)nc1 + hydrogen atom ([H]) | 93.1 |
| C-C | methyl radical ([CH3]) + O=[C]Oc1ccc(C=O)nc1 | 94.2 |
| C-C | CC(=O)Oc1cc[c]nc1 + formyl radical ([CH]=O) | 94.7 |
| C-H | [CH2]C(=O)Oc1ccc(C=O)nc1 + hydrogen atom ([H]) | 98.5 |
| C-O | CC([O])=O + O=Cc1cc[c]cn1 | 99.8 |
| C-H | CC(=O)Oc1[c]nc(C=O)cc1 + hydrogen atom ([H]) | 108.5 |
| C-H | CC(=O)Oc1[c]cc(C=O)nc1 + hydrogen atom ([H]) | 112.9 |
| C-H | CC(=O)Oc1c[c]c(C=O)nc1 + hydrogen atom ([H]) | 115.0 |

**CC(=O)Oc1ccc(CN)cn1**

| bond | radicals formed | bond dissociation enthalpy (kcal/mol) |
| --- | --- | --- |
| C-N | [CH2]c1ccc(OC(C)=O)nc1 + amino radical ([NH2]) | 73.9 |
| C-O | acetyl radical (C[C]=O) + NCc1ccc([O])nc1 | 79.2 |
| C-H | CC(=O)Oc1ccc([CH]N)cn1 + hydrogen atom ([H]) | 80.8 |
| C-C | methyl radical ([CH3]) + NCc1ccc(O[C]=O)nc1 | 92.9 |
| C-C | CC(=O)Oc1cc[c]cn1 + [CH2]N | 97.2 |
| C-O | CC([O])=O + NCc1cc[c]nc1 | 98.5 |
| C-H | [CH2]C(=O)Oc1ccc(CN)cn1 + hydrogen atom ([H]) | 98.7 |
| N-H | CC(=O)Oc1ccc(C[NH])cn1 + hydrogen atom ([H]) | 100.3 |
| C-H | CC(=O)Oc1ccc(CN)[c]n1 + hydrogen atom ([H]) | 107.9 |
| C-H | CC(=O)Oc1c[c]c(CN)cn1 + hydrogen atom ([H]) | 112.9 |
| C-H | CC(=O)Oc1[c]cc(CN)cn1 + hydrogen atom ([H]) | 114.2 |

**CC(=O)Oc1ccc(CN)nc1**

| bond | radicals formed | bond dissociation enthalpy (kcal/mol) |
| --- | --- | --- |
| C-N | [CH2]c1ccc(OC(C)=O)cn1 + amino radical ([NH2]) | 74.8 |
| C-O | acetyl radical (C[C]=O) + NCc1ccc([O])cn1 | 75.7 |
| C-H | CC(=O)Oc1ccc([CH]N)nc1 + hydrogen atom ([H]) | 76.9 |
| C-C | CC(=O)Oc1cc[c]nc1 + [CH2]N | 93.0 |
| C-C | methyl radical ([CH3]) + NCc1ccc(O[C]=O)cn1 | 95.2 |
| C-H | [CH2]C(=O)Oc1ccc(CN)nc1 + hydrogen atom ([H]) | 98.5 |
| C-O | CC([O])=O + NCc1cc[c]cn1 | 99.9 |
| N-H | CC(=O)Oc1ccc(C[NH])nc1 + hydrogen atom ([H]) | 100.1 |
| C-H | CC(=O)Oc1[c]nc(CN)cc1 + hydrogen atom ([H]) | 107.8 |
| C-H | CC(=O)Oc1c[c]c(CN)nc1 + hydrogen atom ([H]) | 112.7 |
| C-H | CC(=O)Oc1[c]cc(CN)nc1 + hydrogen atom ([H]) | 113.0 |

**CC(=O)Oc1ccc(Cc2ccccc2)nc1**

| bond | radicals formed | bond dissociation enthalpy (kcal/mol) |
| --- | --- | --- |
| C-O | acetyl radical (C[C]=O) + [O]c1ccc(Cc2ccccc2)nc1 | 75.6 |
| C-H | CC(=O)Oc1ccc([CH]c2ccccc2)nc1 + hydrogen atom ([H]) | 84.0 |
| C-C | CC(=O)Oc1cc[c]nc1 + benzyl radical ([CH2]c1ccccc1) | 88.0 |
| C-C | [CH2]c1ccc(OC(C)=O)cn1 + phenyl radical ([c]1ccccc1) | 91.7 |
| C-C | methyl radical ([CH3]) + O=[C]Oc1ccc(Cc2ccccc2)nc1 | 93.9 |
| C-H | [CH2]C(=O)Oc1ccc(Cc2ccccc2)nc1 + hydrogen atom ([H]) | 98.5 |
| C-O | CC([O])=O + [c]1ccc(Cc2ccccc2)nc1 | 99.8 |
| C-H | CC(=O)Oc1[c]nc(Cc2ccccc2)cc1 + hydrogen atom ([H]) | 108.1 |
| C-H | CC(=O)Oc1ccc(Cc2c[c]ccc2)nc1 + hydrogen atom ([H]) | 112.5 |
| C-H | CC(=O)Oc1ccc(Cc2[c]cccc2)nc1 + hydrogen atom ([H]) | 112.5 |
| C-H | CC(=O)Oc1c[c]c(Cc2ccccc2)nc1 + hydrogen atom ([H]) | 112.8 |
| C-H | CC(=O)Oc1ccc(Cc2cc[c]cc2)nc1 + hydrogen atom ([H]) | 112.9 |
| C-H | CC(=O)Oc1[c]cc(Cc2ccccc2)nc1 + hydrogen atom ([H]) | 113.1 |

**CC(=O)Oc1ccc(Cl)cn1**

| bond | radicals formed | bond dissociation enthalpy (kcal/mol) |
| --- | --- | --- |
| C-O | acetyl radical (C[C]=O) + [O]c1ccc(Cl)cn1 | 78.9 |
| C-C | methyl radical ([CH3]) + O=[C]Oc1ccc(Cl)cn1 | 92.8 |
| C-Cl | CC(=O)Oc1cc[c]cn1 + chlorine atom ([Cl]) | 96.9 |
| C-H | [CH2]C(=O)Oc1ccc(Cl)cn1 + hydrogen atom ([H]) | 98.6 |
| C-O | CC([O])=O + Clc1cc[c]nc1 | 98.6 |
| C-H | CC(=O)Oc1ccc(Cl)[c]n1 + hydrogen atom ([H]) | 109.6 |
| C-H | CC(=O)Oc1[c]cc(Cl)cn1 + hydrogen atom ([H]) | 113.8 |
| C-H | CC(=O)Oc1c[c]c(Cl)cn1 + hydrogen atom ([H]) | 114.5 |

**CC(=O)Oc1ccc(Cl)nc1**

| bond | radicals formed | bond dissociation enthalpy (kcal/mol) |
| --- | --- | --- |
| C-O | acetyl radical (C[C]=O) + [O]c1ccc(Cl)nc1 | 75.8 |
| C-Cl | CC(=O)Oc1cc[c]nc1 + chlorine atom ([Cl]) | 92.7 |
| C-C | methyl radical ([CH3]) + O=[C]Oc1ccc(Cl)nc1 | 94.2 |
| C-H | [CH2]C(=O)Oc1ccc(Cl)nc1 + hydrogen atom ([H]) | 98.6 |
| C-O | CC([O])=O + Clc1cc[c]cn1 | 99.7 |
| C-H | CC(=O)Oc1[c]nc(Cl)cc1 + hydrogen atom ([H]) | 108.9 |
| C-H | CC(=O)Oc1c[c]c(Cl)nc1 + hydrogen atom ([H]) | 114.4 |
| C-H | CC(=O)Oc1[c]cc(Cl)nc1 + hydrogen atom ([H]) | 114.6 |

**CC(=O)Oc1ccc(F)nc1**

| bond | radicals formed | bond dissociation enthalpy (kcal/mol) |
| --- | --- | --- |
| C-O | acetyl radical (C[C]=O) + [O]c1ccc(F)nc1 | 75.9 |
| C-C | methyl radical ([CH3]) + O=[C]Oc1ccc(F)nc1 | 94.8 |
| C-H | [CH2]C(=O)Oc1ccc(F)nc1 + hydrogen atom ([H]) | 98.6 |
| C-O | CC([O])=O + Fc1cc[c]cn1 | 99.8 |
| C-H | CC(=O)Oc1[c]nc(F)cc1 + hydrogen atom ([H]) | 109.5 |
| C-H | CC(=O)Oc1[c]cc(F)nc1 + hydrogen atom ([H]) | 113.5 |
| C-H | CC(=O)Oc1c[c]c(F)nc1 + hydrogen atom ([H]) | 114.9 |
| C-F | CC(=O)Oc1cc[c]nc1 + fluorine atom ([F]) | 125.9 |

**CC(=O)Oc1ccc(O)cn1**

| bond | radicals formed | bond dissociation enthalpy (kcal/mol) |
| --- | --- | --- |
| C-O | acetyl radical (C[C]=O) + [O]c1ccc(O)cn1 | 76.2 |
| O-H | CC(=O)Oc1ccc([O])cn1 + hydrogen atom ([H]) | 87.3 |
| C-O | CC([O])=O + Oc1cc[c]nc1 | 98.6 |
| C-H | [CH2]C(=O)Oc1ccc(O)cn1 + hydrogen atom ([H]) | 98.7 |
| C-H | CC(=O)Oc1ccc(O)[c]n1 + hydrogen atom ([H]) | 107.5 |
| C-O | CC(=O)Oc1cc[c]cn1 + hydroxyl radical ([OH]) | 111.5 |
| C-H | CC(=O)Oc1c[c]c(O)cn1 + hydrogen atom ([H]) | 113.7 |
| C-H | CC(=O)Oc1[c]cc(O)cn1 + hydrogen atom ([H]) | 114.3 |